Conformers of C[C@H](c1ccccc1)C1(C(=O)n2nnnc2N(O)C(C)(C)C)CC1, calculated (isolated molecules, atoms numbered as in the SMILES, hydrogens last, machine-learned potential, ±0.4 kJ/mol):

conformer,shape,energy above the lowest (kJ/mol)
1,C1-C2-C3-C4 -72°; C1-C2-C9-C10 160°; C2-C9-C10-O11 -129°; C9-C10-N12-N13 15°; N15-C16-N17-O18 118°; hydrogen bond O18-H···O11 1.88 Å,0.0
2,C1-C2-C3-C4 -24°; C1-C2-C9-C10 70°; C2-C9-C10-O11 -7°; C9-C10-N12-N13 20°; N15-C16-N17-O18 -131°; hydrogen bond O18-H···O11 1.91 Å,16.1
3,C1-C2-C3-C4 -39°; C1-C2-C9-C10 -62°; C2-C9-C10-O11 -69°; C9-C10-N12-N13 -18°; N15-C16-N17-O18 135°; hydrogen bond O18-H···O11 1.91 Å,16.5
4,C1-C2-C3-C4 139°; C1-C2-C9-C10 -60°; C2-C9-C10-O11 -73°; C9-C10-N12-N13 -11°; N15-C16-N17-O18 131°; hydrogen bond O18-H···O11 1.88 Å,16.5
5,C1-C2-C3-C4 -43°; C1-C2-C9-C10 -59°; C2-C9-C10-O11 -82°; C9-C10-N12-N13 1°; N15-C16-N17-O18 -124°; hydrogen bond O18-H···O11 1.86 Å,17.9